# Conformers (computed, isolated molecules, atoms numbered as in the SMILES, hydrogens last, ±0.1 kcal/mol)

## CC(C)(C)O[C@@H]1C[C@H](N)N[C@]1(OC(F)(F)F)C(F)F

conformer  shape                                                                                                relative energy (kcal/mol)
1          C1-C2-O5-C6 175°; C2-O5-C6-C7 -106°; C7-C8-N9-H33 -41°; N10-C11-O12-C13 -13°; C11-O12-C13-F14 -173°  0.00
2          C1-C2-O5-C6 -66°; C2-O5-C6-C7 -111°; C7-C8-N9-H33 81°; N10-C11-O12-C13 26°; C11-O12-C13-F14 -71°     0.68
3          C1-C2-O5-C6 -68°; C2-O5-C6-C7 -103°; C7-C8-N9-H33 -45°; N10-C11-O12-C13 -64°; C11-O12-C13-F14 42°    1.77
4          C1-C2-O5-C6 -68°; C2-O5-C6-C7 -109°; C7-C8-N9-H33 -63°; N10-C11-O12-C13 -69°; C11-O12-C13-F14 -81°   2.19
5          C1-C2-O5-C6 56°; C2-O5-C6-C7 -108°; C7-C8-N9-H33 80°; N10-C11-O12-C13 -68°; C11-O12-C13-F14 160°     2.92

## CC(=O)[C@@H]1C[C@@H]2CCC[C@H](NCC3CCCC3)[C@@H]2C[C@H]1S

conformer  shape                                                                                                                                                                                                                                           relative energy (kcal/mol)
1          C1-C2-C4-C5 -96°; C9-C10-N11-C12 167°; C10-N11-C12-C13 180°; N11-C12-C13-C14 60°; C19-C20-S21-H52 -66°                                                                                                                                          0.00
2          C1-C2-C4-C5 163°; C9-C10-N11-C12 -32°; C10-N11-C12-C13 -168°; N11-C12-C13-C14 64°; C19-C20-S21-H52 -53°; C2 on C4 axial; C7 on C6 axial; C10 on C18 equatorial; S21 on C20 axial; C5 on C6 equatorial; N11 on C10 equatorial; C19 on C18 axial  2.31
3          C1-C2-C4-C5 -58°; C9-C10-N11-C12 165°; C10-N11-C12-C13 177°; N11-C12-C13-C14 -63°; C19-C20-S21-H52 -167°                                                                                                                                        3.11
4          C1-C2-C4-C5 88°; C9-C10-N11-C12 161°; C10-N11-C12-C13 127°; N11-C12-C13-C14 -178°; C19-C20-S21-H52 -62°                                                                                                                                         3.18
5          C1-C2-C4-C5 38°; C9-C10-N11-C12 80°; C10-N11-C12-C13 117°; N11-C12-C13-C14 64°; C19-C20-S21-H52 164°                                                                                                                                            3.92

## O=CC[C@@H](CC(F)F)[N+](=O)[O-]

conformer  shape                                                                                      relative energy (kcal/mol)
1          O1-C2-C3-C4 -1°; C2-C3-C4-C5 -64°; C3-C4-C5-C6 -158°; C4-C5-C6-F7 54°; C3-C4-N9-O10 35°    0.00
2          O1-C2-C3-C4 -6°; C2-C3-C4-C5 179°; C3-C4-C5-C6 -67°; C4-C5-C6-F7 -47°; C3-C4-N9-O10 -25°   0.15
3          O1-C2-C3-C4 -5°; C2-C3-C4-C5 -60°; C3-C4-C5-C6 -58°; C4-C5-C6-F7 72°; C3-C4-N9-O10 -149°   0.33
4          O1-C2-C3-C4 8°; C2-C3-C4-C5 64°; C3-C4-C5-C6 50°; C4-C5-C6-F7 -73°; C3-C4-N9-O10 8°        0.51
5          O1-C2-C3-C4 -8°; C2-C3-C4-C5 180°; C3-C4-C5-C6 -62°; C4-C5-C6-F7 -173°; C3-C4-N9-O10 -26°  1.00

## O=C(NC[N+](=O)[O-])c1cccc(O)c1

conformer  shape                                                                                         relative energy (kcal/mol)
1          O1-C2-N3-C4 -9°; C2-N3-C4-N5 -76°; N3-C4-N5-O6 -11°; O1-C2-C8-C9 -160°; C11-C12-O13-H21 180°  0.00
2          O1-C2-N3-C4 14°; C2-N3-C4-N5 86°; N3-C4-N5-O6 5°; O1-C2-C8-C9 -152°; C11-C12-O13-H21 179°     0.53
3          O1-C2-N3-C4 8°; C2-N3-C4-N5 77°; N3-C4-N5-O6 10°; O1-C2-C8-C9 -21°; C11-C12-O13-H21 0°        0.65
4          O1-C2-N3-C4 9°; C2-N3-C4-N5 76°; N3-C4-N5-O6 -171°; O1-C2-C8-C9 -23°; C11-C12-O13-H21 179°    1.17
5          O1-C2-N3-C4 -15°; C2-N3-C4-N5 -87°; N3-C4-N5-O6 175°; O1-C2-C8-C9 148°; C11-C12-O13-H21 -1°   1.21

## CC(=O)Oc1ccnc(C(C)(C)C)c1

conformer  shape                                                    relative energy (kcal/mol)
1          C1-C2-O4-C5 179°; C2-O4-C5-C6 129°; N8-C9-C10-C11 -180°  0.00
2          C1-C2-O4-C5 179°; C2-O4-C5-C6 -53°; N8-C9-C10-C11 60°    0.08
3          C1-C2-O4-C5 179°; C2-O4-C5-C6 131°; N8-C9-C10-C11 119°   0.89
4          C1-C2-O4-C5 -179°; C2-O4-C5-C6 54°; N8-C9-C10-C11 -1°    1.00
5          C1-C2-O4-C5 -1°; C2-O4-C5-C6 94°; N8-C9-C10-C11 59°      4.24

## OB(O)[SiH2]COC(F)(F)F

conformer  shape                                                                                                                           relative energy (kcal/mol)
1          H11-O1-B2-O3 1°; O1-B2-O3-H12 -179°; O1-B2-Si4-C5 -159°; B2-Si4-C5-O6 -42°; Si4-C5-O6-C7 -176°; hydrogen bond O3-H···O6 2.08 Å  0.00
2          H11-O1-B2-O3 180°; O1-B2-O3-H12 -178°; O1-B2-Si4-C5 26°; B2-Si4-C5-O6 -45°; Si4-C5-O6-C7 -175°; hydrogen bond O1-H···O6 2.10 Å  2.42
3          H11-O1-B2-O3 1°; O1-B2-O3-H12 0°; O1-B2-Si4-C5 41°; B2-Si4-C5-O6 60°; Si4-C5-O6-C7 -179°                                        4.92